# Isomers (computed, gas phase, 298.15 K)

## C16H24N2O2 (±1.3 kJ/mol)

| isomer | ΔH relative to the lowest isomer listed (kJ/mol) |
| --- | --- |
| c1ccc(NC[C@@H]2CCOCC[C@H]3OCNC[C@H]23)cc1 | 10.8 |
| c1ccc(NC[C@@H]2CCOCC[C@H]3OCNC[C@@H]23)cc1 | 2.5 |
| c1ccc(NC[C@@H]2CCOCC[C@@H]3OCNC[C@H]23)cc1 | 1.6 |
| c1ccc(NC[C@@H]2CCOCC[C@@H]3OCNC[C@@H]23)cc1 | 0.0 |

## C10H14F3N (±1 kJ/mol)

| isomer | ΔH relative to the lowest isomer listed (kJ/mol) |
| --- | --- |
| C=CN1C[C@@H]2CCC[C@H]2[C@H]1C(F)(F)F | 36.8 |
| C=CN1C[C@@H]2CCC[C@@H]2[C@@H]1C(F)(F)F | 17.3 |
| C=CN1C[C@@H]2CCC[C@@H]2[C@H]1C(F)(F)F | 0.0 |
| C=CN1C[C@@H]2CCC[C@H]2[C@@H]1C(F)(F)F | 40.1 |

## C3H3BrF2O (±1.4 kJ/mol)

| isomer | ΔH relative to the lowest isomer listed (kJ/mol) |
| --- | --- |
| O=C(Br)CC(F)F | 0.0 |
| O=C(CBr)C(F)F | 56.2 |

## C13H16N2O2 (±1.1 kJ/mol)

| isomer | ΔH relative to the lowest isomer listed (kJ/mol) |
| --- | --- |
| COCC/C(=N/Cc1ccc(C#N)cc1)OC | 17.1 |
| COCC/C(=N\Cc1ccc(C#N)cc1)OC | 0.0 |

## C6H4F3NO (±2 kJ/mol)

| isomer | ΔH relative to the lowest isomer listed (kJ/mol) |
| --- | --- |
| O=Cc1cccn1C(F)(F)F | 0.0 |
| C=Cc1nc(C(F)(F)F)co1 | 30.3 |

## C2H6N2S (±0.6 kJ/mol)

| isomer | ΔH relative to the lowest isomer listed (kJ/mol) |
| --- | --- |
| NC/N=C\S | 0.0 |
| NC/N=C/S | 0.3 |